# Electron affinities of radicals, calculated (gas phase, 298.15 K, from a machine-learned potential, ±0.5 kcal/mol)

radical	anion	electron affinity (kcal/mol)
C1CCC2[N]CCC2C1	C1CCC2[N-]CCC2C1	17.0
C1CCC2[N]C2CC1	C1CCC2[N-]C2CC1	22.2
C1CCC2[N]C2SC1	C1CCC2[N-]C2SC1	36.2